## Vibrations of Nc1cccc(F)c1/C=C/[N+](=O)[O-], C8H7FN2O2, calculated (isolated molecules, harmonic)

Frequencies (harmonic, cm-1): 38, 70, 98, 140, 181, 232, 238, 278, 342, 345, 373, 480, 521, 526, 544, 577, 582, 631, 700, 710, 749, 770, 803, 870, 875, 878, 971, 981, 1011, 1028, 1082, 1144, 1186, 1220, 1271, 1300, 1318, 1346, 1350, 1384, 1513, 1519, 1581, 1628, 1661, 1679, 1691, 3182, 3184, 3206, 3228, 3291, 3580, 3681
Zero-point energy: 381 kJ/mol
Entropy at 298.15 K (vibrations below 60 cm^-1 counted as 60): 440.4 J/(mol K)
Rotational constants (GHz): 1.563, 0.473, 0.366